A distorted molecule, calculated positions (pm) and forces (nN, ±0.014). Atoms in the order of the SMILES, hydrogens last

CC(=O)C[C@@H](F)CC(=O)O

Energy above the relaxed shape: 131 zJ

atom x y z Fx Fy Fz
C1 -60.1 -111.1 241.1 0.068 0.023 0.010
C2 9.0 -120.5 108.1 -0.021 0.002 0.020
O3 125.7 -152.0 97.4 0.018 -0.026 0.019
C4 -75.6 -88.3 -12.9 0.003 0.006 -0.055
C5 5.9 -56.1 -136.4 0.251 -0.099 0.052
F6 -84.4 -26.1 -238.4 -0.076 0.040 -0.054
C7 103.6 59.7 -124.2 -0.020 -1.393 0.686
C8 42.2 184.7 -67.7 1.348 -4.465 -0.443
O9 -10.4 192.8 40.5 -0.225 1.453 -0.319
O10 61.8 274.9 -159.7 -4.474 9.833 4.185
H11 3.2 -152.2 319.2 -0.008 0.003 -0.007
H12 -155.7 -163.1 238.3 -0.046 -0.020 0.002
H13 -80.5 -5.9 261.4 -0.002 0.001 -0.003
H14 -137.5 -175.8 -34.3 -0.017 -0.002 0.014
H15 -143.0 -6.2 10.5 -0.006 -0.006 0.008
H16 62.0 -143.7 -168.3 -0.045 -0.039 -0.017
H17 145.8 80.0 -222.2 -0.017 -0.086 0.074
H18 183.2 28.7 -56.6 0.040 -0.108 -0.024
H19 13.4 365.0 -105.1 3.231 -5.115 -4.148